Proton affinities of C=CC(C)CCSC (computed, gas phase, 298.15 K, ±1.9 kJ/mol)

{"ion_formed": "C=CC(C)CC[SH+]C", "atom": "S", "proton_affinity_kj_per_mol": 865.2}